Computed conformers (gas phase, atoms numbered as in the SMILES, hydrogens last, from a machine-learned potential, ±0.004 eV):

O=CN1[C@H](O)N[C@@H]2CCCC[C@H]21

| conformer | shape | energy above the lowest (eV) |
| --- | --- | --- |
| 1 | O1-C2-N3-C4 -5°; N3-C4-O5-H15 63°; N6 on C7 equatorial; N3 on C12 equatorial; hydrogen bond O5-H···O1 2.16 Å | 0.000 |
| 2 | O1-C2-N3-C4 166°; N3-C4-O5-H15 -77°; N6 on C7 equatorial; N3 on C12 equatorial | 0.019 |
| 3 | O1-C2-N3-C4 -5°; N3-C4-O5-H15 66°; N6 on C7 equatorial; N3 on C12 equatorial; hydrogen bond O5-H···O1 2.21 Å | 0.026 |
| 4 | O1-C2-N3-C4 6°; N3-C4-O5-H15 -79°; N6 on C7 equatorial; N3 on C12 equatorial | 0.099 |
| 5 | O1-C2-N3-C4 167°; N3-C4-O5-H15 162°; N6 on C7 equatorial; N3 on C12 equatorial | 0.154 |

O=CN1[C@H]2CCCC[C@H]2N[C@H]1O

| conformer | shape | energy above the lowest (eV) |
| --- | --- | --- |
| 1 | O1-C2-N3-C4 -3°; N10-C11-O12-H26 43°; N3 on C4 equatorial; N10 on C9 axial | 0.000 |
| 2 | O1-C2-N3-C4 -179°; N10-C11-O12-H26 180°; N3 on C4 axial; N10 on C9 equatorial; hydrogen bond O12-H···O1 2.17 Å | 0.004 |
| 3 | O1-C2-N3-C4 -179°; N10-C11-O12-H26 174°; N3 on C4 axial; N10 on C9 equatorial; hydrogen bond O12-H···O1 2.08 Å | 0.058 |
| 4 | O1-C2-N3-C4 165°; N10-C11-O12-H26 40°; N3 on C4 equatorial; N10 on C9 axial | 0.104 |
| 5 | O1-C2-N3-C4 -10°; N10-C11-O12-H26 -49°; N3 on C4 axial; N10 on C9 equatorial | 0.134 |

O=CN1[C@H]2CCCC[C@@H]2N[C@H]1O

| conformer | shape | energy above the lowest (eV) |
| --- | --- | --- |
| 1 | O1-C2-N3-C4 -171°; N10-C11-O12-H26 176°; N3 on C4 equatorial; N10 on C9 equatorial; hydrogen bond O12-H···O1 2.16 Å | 0.000 |
| 2 | O1-C2-N3-C4 -13°; N10-C11-O12-H26 77°; N3 on C4 equatorial; N10 on C9 equatorial | 0.093 |
| 3 | O1-C2-N3-C4 -10°; N10-C11-O12-H26 -49°; N3 on C4 equatorial; N10 on C9 equatorial | 0.128 |
| 4 | O1-C2-N3-C4 -9°; N10-C11-O12-H26 -91°; N3 on C4 equatorial; N10 on C9 equatorial | 0.171 |
| 5 | O1-C2-N3-C4 -170°; N10-C11-O12-H26 178°; hydrogen bond O12-H···O1 2.20 Å | 0.225 |

Fc1ccc(C2=CCC[C@H]2C2CCC2)cc1

| conformer | shape | energy above the lowest (eV) |
| --- | --- | --- |
| 1 | C4-C5-C6-C7 -33°; C9-C10-C11-C12 -69° | 0.000 |
| 2 | C4-C5-C6-C7 160°; C9-C10-C11-C12 -59° | 0.014 |
| 3 | C4-C5-C6-C7 -29°; C9-C10-C11-C12 168° | 0.029 |
| 4 | C4-C5-C6-C7 -38°; C9-C10-C11-C12 -47° | 0.029 |
| 5 | C4-C5-C6-C7 155°; C9-C10-C11-C12 49° | 0.069 |

O=C(Cl)CCl

| conformer | shape | energy above the lowest (eV) |
| --- | --- | --- |
| 1 | O1-C2-C4-Cl5 0° | 0.000 |
| 2 | O1-C2-C4-Cl5 -116° | 0.052 |

CC(=O)NCBO

| conformer | shape | energy above the lowest (eV) |
| --- | --- | --- |
| 1 | C1-C2-N4-C5 -172°; C2-N4-C5-B6 -43°; N4-C5-B6-O7 25°; C5-B6-O7-H15 4°; hydrogen bond O7-H···O3 1.69 Å | 0.000 |
| 2 | C1-C2-N4-C5 -180°; C2-N4-C5-B6 -178°; N4-C5-B6-O7 0°; C5-B6-O7-H15 -180° | 0.084 |
| 3 | C1-C2-N4-C5 -180°; C2-N4-C5-B6 179°; N4-C5-B6-O7 179°; C5-B6-O7-H15 180° | 0.189 |
| 4 | C1-C2-N4-C5 -1°; C2-N4-C5-B6 179°; N4-C5-B6-O7 -1°; C5-B6-O7-H15 180° | 0.201 |